Conformers (calculated, isolated molecules, atoms numbered as in the SMILES, hydrogens last, ±0.4 kJ/mol)

C[Si](C)(C)CC(=N)OCCc1ccccc1:

| conformer | shape | ΔE (kJ/mol) |
| --- | --- | --- |
| 1 | C1-Si2-C5-C6 57°; Si2-C5-C6-N7 -92°; C5-C6-O8-C9 -175°; C6-O8-C9-C10 177°; O8-C9-C10-C11 -62° | 0.00 |
| 2 | C1-Si2-C5-C6 -84°; Si2-C5-C6-N7 -108°; C5-C6-O8-C9 -175°; C6-O8-C9-C10 175°; O8-C9-C10-C11 -60° | 0.51 |
| 3 | C1-Si2-C5-C6 77°; Si2-C5-C6-N7 108°; C5-C6-O8-C9 177°; C6-O8-C9-C10 -81°; O8-C9-C10-C11 180° | 3.60 |
| 4 | C1-Si2-C5-C6 176°; Si2-C5-C6-N7 -99°; C5-C6-O8-C9 -178°; C6-O8-C9-C10 -180°; O8-C9-C10-C11 64° | 4.93 |
| 5 | C1-Si2-C5-C6 -60°; Si2-C5-C6-N7 -93°; C5-C6-O8-C9 -178°; C6-O8-C9-C10 179°; O8-C9-C10-C11 178° | 5.58 |

CO/C(CP(C)C)=N/CF:

| conformer | shape | ΔE (kJ/mol) |
| --- | --- | --- |
| 1 | C1-O2-C3-C4 179°; O2-C3-C4-P5 -73°; C3-C4-P5-C6 -27°; C3-N8-C9-F10 -60° | 0.00 |
| 2 | C1-O2-C3-C4 -178°; O2-C3-C4-P5 95°; C3-C4-P5-C6 -74°; C3-N8-C9-F10 -67° | 0.50 |
| 3 | C1-O2-C3-C4 -179°; O2-C3-C4-P5 80°; C3-C4-P5-C6 -55°; C3-N8-C9-F10 -68° | 2.39 |
| 4 | C1-O2-C3-C4 -179°; O2-C3-C4-P5 -60°; C3-C4-P5-C6 -71°; C3-N8-C9-F10 -64° | 3.98 |

CO/C(CP(C)C)=N\CF:

| conformer | shape | ΔE (kJ/mol) |
| --- | --- | --- |
| 1 | C1-O2-C3-C4 -9°; O2-C3-C4-P5 -79°; C3-C4-P5-C6 -71°; C3-N8-C9-F10 179° | 0.00 |
| 2 | C1-O2-C3-C4 -15°; O2-C3-C4-P5 -92°; C3-C4-P5-C6 -65°; C3-N8-C9-F10 -179° | 3.82 |
| 3 | C1-O2-C3-C4 -2°; O2-C3-C4-P5 168°; C3-C4-P5-C6 176°; C3-N8-C9-F10 176° | 5.83 |
| 4 | C1-O2-C3-C4 -10°; O2-C3-C4-P5 -78°; C3-C4-P5-C6 -71°; C3-N8-C9-F10 -71° | 8.91 |

COC=C=CN(C)C:

| conformer | shape | ΔE (kJ/mol) |
| --- | --- | --- |
| 1 | C1-O2-C3-C4 1°; C4-C5-N6-C7 -145° | 0.00 |
| 2 | C1-O2-C3-C4 -172°; C4-C5-N6-C7 -144° | 16.02 |
| 3 | C1-O2-C3-C4 161°; C4-C5-N6-C7 -144° | 16.04 |
| 4 | C1-O2-C3-C4 -159°; C4-C5-N6-C7 -144° | 16.15 |

C[S@](=O)NC(=S)N[S@](C)=O:

| conformer | shape | ΔE (kJ/mol) |
| --- | --- | --- |
| 1 | C1-S2-N4-C5 -90°; S2-N4-C5-S6 17°; N4-C5-N7-S8 29°; C5-N7-S8-C9 -161° | 0.00 |
| 2 | C1-S2-N4-C5 -179°; S2-N4-C5-S6 150°; N4-C5-N7-S8 -166°; C5-N7-S8-C9 -88°; hydrogen bond N7-H···O3 2.14 Å | 2.96 |
| 3 | C1-S2-N4-C5 -93°; S2-N4-C5-S6 21°; N4-C5-N7-S8 -158°; C5-N7-S8-C9 -94° | 3.73 |

C[S@@](=O)NC(=S)N[S@](C)=O:

| conformer | shape | ΔE (kJ/mol) |
| --- | --- | --- |
| 1 | C1-S2-N4-C5 162°; S2-N4-C5-S6 158°; N4-C5-N7-S8 -165°; C5-N7-S8-C9 -89° | 0.00 |
| 2 | C1-S2-N4-C5 176°; S2-N4-C5-S6 -150°; N4-C5-N7-S8 -171°; C5-N7-S8-C9 -87°; hydrogen bond N7-H···O3 2.16 Å | 3.18 |
| 3 | C1-S2-N4-C5 90°; S2-N4-C5-S6 -18°; N4-C5-N7-S8 -165°; C5-N7-S8-C9 -90° | 7.83 |
| 4 | C1-S2-N4-C5 157°; S2-N4-C5-S6 -133°; N4-C5-N7-S8 54°; C5-N7-S8-C9 -150° | 11.63 |